Geometry (computed, gas phase, Å, at the energy minimum)

33
C11H21N
H -1.8753 1.6715 0.4755
H -3.0875 1.0969 1.5925
N 0.8265 0.2408 1.7920
C -1.2016 1.4755 2.5165
H 0.7484 1.0002 -0.1577
H -1.5236 -1.0121 1.8448
C 0.7184 0.0220 0.3483
C -0.2287 -0.6981 -2.6416
H 0.5055 2.3181 1.5213
H 0.8063 1.7858 3.1762
H 2.9674 -1.5962 -1.7641
C -2.0327 1.0048 1.3284
C 1.2851 -0.5136 -2.5675
C -1.7429 -0.4481 0.9374
H -1.3855 0.8026 3.3575
H 1.7046 -0.7902 -3.5364
C 1.9355 -1.3767 -1.4859
C 1.9544 -0.7681 -0.0835
H -0.4297 -1.7684 -2.7514
H -0.4356 -1.7348 -0.1211
C -1.0321 -0.1637 -1.4595
H 2.8151 -0.0982 0.0023
H -2.6401 -0.8913 0.4994
H -0.6039 -0.2212 -3.5499
C -0.6059 -0.6531 -0.0690
H -2.0793 -0.4327 -1.6195
C 0.2930 1.5209 2.2508
H 1.5347 0.5407 -2.4150
H -1.5261 2.4732 2.8224
H 1.8036 0.1919 2.0453
H 2.1051 -1.5685 0.6469
H 1.4206 -2.3399 -1.4650
H -0.9937 0.9301 -1.4705

Structure: C1CC[C@@H]2CCCCN[C@H]2CC1